## Computed heats of reaction (gas phase, 298.15 K, machine-learned potential, ±0.8 kcal/mol)

reaction: heat of reaction (kcal/mol); ΔG (kcal/mol)
- CC(=O)Oc1cccc(C(C)C)c1N + O = CC(=O)O + CC(C)c1cccc(O)c1N: -2.0; -3.7
- CC(=O)Oc1cccc(C(C)C)c1O + ClCl = CC(C)c1cccc(OC(=O)CCl)c1O + Cl: -22.7; -21.5